Electron affinities of radicals, computed (isolated molecules, 298.15 K, from a machine-learned potential, ±1.9 kJ/mol):

radical	anion	electron affinity (kJ/mol)
C=CC(C)CC[NH]	C=CC(C)CC[NH-]	81
C=CC(C)[CH]C(N)=O	C=CC(C)[CH-]C(N)=O	157
C=CC(C)CC([NH])=O	C=CC(C)CC([NH-])=O	285